Calculated reaction enthalpies from bond strengths (gas phase, 298.15 K, bond dissociation enthalpies in kJ/mol, ±2 kJ/mol)

CC(CN)CN(C)C + F → CF + CN(C)CCCN; broken C-C in CC(CN)CN(C)C 373.6, F-H in F 570.3; formed C-F in CF 461.5, C-H in CN(C)CCCN 418.4; ΔH 943.9 - 879.9 = 64.0 kJ/mol